Conformers of NN[C@@H]1C[C@@H](Cl)C[C@@H](CO)C1 (calculated, isolated molecules, atoms numbered as in the SMILES, hydrogens last, ±0.4 kJ/mol)

conformer: shape, energy above the lowest (kJ/mol)
1: H12-N1-N2-C3 157°; N1-N2-C3-C4 -68°; C7-C8-C9-O10 -177°; C8-C9-O10-H24 69°; N2 on C3 axial; Cl6 on C5 equatorial; C9 on C8 equatorial, 0.00
2: H12-N1-N2-C3 150°; N1-N2-C3-C4 -177°; C7-C8-C9-O10 -174°; C8-C9-O10-H24 -73°; N2 on C3 axial; Cl6 on C5 equatorial; C9 on C8 equatorial, 7.00
3: H12-N1-N2-C3 -31°; N1-N2-C3-C4 -172°; C7-C8-C9-O10 63°; C8-C9-O10-H24 -177°; N2 on C3 axial; Cl6 on C5 equatorial; C9 on C8 equatorial, 8.18
4: H12-N1-N2-C3 -88°; N1-N2-C3-C4 -166°; C7-C8-C9-O10 84°; C8-C9-O10-H24 -68°; N2 on C3 equatorial; Cl6 on C5 axial; C9 on C8 axial, 11.12
5: H12-N1-N2-C3 -152°; N1-N2-C3-C4 68°; C7-C8-C9-O10 -175°; C8-C9-O10-H24 -75°; N2 on C3 axial; Cl6 on C5 equatorial; C9 on C8 equatorial, 15.20